## Reaction enthalpies from bond strengths, computed (isolated molecules, 298.15 K, bond dissociation enthalpies in kcal/mol, ±0.5 kcal/mol)

CC(C)(C)CC(F)C#N + Br -> N#CC(F)CBr + CC(C)C; broken C-C in CC(C)(C)CC(F)C#N 88.1, Br-H in Br 87.2; formed C-Br in N#CC(F)CBr 69.7, C-H in CC(C)C 96.8; ΔH 175.3 - 166.5 = 8.8 kcal/mol

CC(C)C#N + S -> CS + CCC#N; broken C-C in CC(C)C#N 81.8, S-H in S 90.9; formed C-S in CS 74.4, C-H in CCC#N 92.6; ΔH 172.7 - 167.0 = 5.7 kcal/mol